Distorted molecules, calculated forces (eV/Å, ±0.009) and positions (Å). Atoms in the order of the SMILES, hydrogens last

CS(=O)(=O)[C@H]1C[C@@H]1[SiH3]

Energy above the relaxed shape: 7.089 eV

18
forces, positions
C 10.345 2.502 -19.537 -2.214 -0.906 -0.985
S -2.034 -4.780 5.134 -0.332 -1.603 -0.866
O -0.546 4.874 -1.192 -0.321 -3.066 -0.337
O 1.436 1.184 -3.284 0.340 -1.433 -2.068
C -13.483 -7.336 -2.035 0.467 -0.548 0.423
C 12.654 3.338 4.447 1.700 -0.369 0.369
C -1.752 7.508 -6.230 0.795 0.727 0.138
Si -0.473 3.940 0.615 0.406 2.083 1.261
H -0.813 1.971 2.403 -2.356 -1.654 -1.911
H -1.926 -3.198 1.089 -1.807 0.236 -1.363
H -5.935 -1.989 15.887 -2.454 -0.999 -0.179
H -1.529 -1.323 3.164 -0.100 -0.642 1.244
H 1.629 -1.202 -1.805 2.350 -0.512 -0.399
H 0.460 -1.388 -1.637 2.124 -0.094 1.402
H 1.212 -1.032 3.358 0.531 1.074 -1.074
H -1.012 -1.154 -0.055 1.489 3.233 1.139
H 0.204 -0.726 -0.029 0.351 1.851 2.717
H 1.562 -1.192 -0.292 -1.012 2.861 1.093

CP(C)C(=O)Cc1ccc(Cl)cc1

Energy above the relaxed shape: 4.752 eV

25
forces, positions
C 4.417 -0.075 2.710 -1.861 1.002 -1.018
P -2.864 -2.353 -0.205 -1.257 2.415 0.271
C -2.762 0.562 -6.688 -2.483 1.860 1.668
C -0.823 0.920 2.813 0.225 1.603 0.945
O -1.000 0.104 0.137 0.514 1.588 2.139
C 4.650 -0.713 -7.715 1.222 1.206 0.063
C -0.780 5.488 3.420 1.307 -0.349 -0.325
C 0.804 -6.725 2.419 1.289 -1.052 0.795
C -0.400 8.129 -2.326 1.366 -2.534 0.565
C -0.441 -1.539 -3.024 1.312 -2.988 -0.678
Cl 0.084 -0.614 -0.091 1.211 -4.706 -0.880
C 1.395 7.136 12.858 1.242 -2.230 -1.853
C -0.311 -6.475 -0.115 1.306 -0.815 -1.562
H -2.865 0.742 -0.806 -2.805 1.112 -1.366
H -0.235 -0.396 0.066 -1.133 1.036 -1.833
H -0.077 0.775 -1.067 -1.770 0.071 -0.387
H 1.992 -0.850 0.698 -3.550 2.182 1.289
H 1.380 4.393 5.061 -2.224 2.516 2.310
H 0.305 -2.676 0.454 -2.477 0.929 2.086
H 0.021 -0.834 2.586 1.105 1.725 -1.042
H -1.537 -0.192 0.242 2.290 1.490 0.337
H -0.171 0.411 -1.540 1.319 -0.771 1.879
H 0.124 -4.404 5.493 1.373 -3.134 1.296
H -0.837 -4.527 -10.887 1.172 -2.570 -2.673
H -0.069 3.712 -4.488 1.309 -0.194 -2.300

C=C[C@H](O/C=C/C)C(N)=O

Energy above the relaxed shape: 4.916 eV

21
forces, positions
C -1.948 4.228 -1.260 1.423 -0.873 2.821
C 3.494 -5.167 1.579 1.119 -1.323 1.634
C -7.783 3.601 4.961 0.671 -0.800 0.424
O -0.052 -0.022 -3.538 0.257 0.600 0.845
C 0.944 3.070 16.796 -0.022 1.456 -0.394
C -1.180 -3.802 -9.833 -0.034 1.022 -1.494
C 2.164 3.658 -5.440 -0.392 2.005 -2.456
C -1.458 -4.380 -3.882 -0.591 -1.570 0.053
N 0.245 -10.817 -5.388 -1.828 -1.103 0.567
O -1.153 5.605 4.476 -0.438 -2.659 -0.768
H 1.154 -1.823 1.864 1.906 -1.347 3.572
H 0.218 -0.073 0.492 1.150 0.171 2.970
H -0.427 0.048 -0.298 1.490 -2.354 1.517
H 4.592 0.088 -5.206 1.271 -0.718 -0.308
H 0.172 -1.384 -2.110 -0.185 2.443 0.184
H 0.304 -0.343 -0.040 0.017 -0.004 -1.790
H -0.886 -0.922 1.254 0.477 2.232 -3.223
H -0.601 -0.431 0.653 -0.432 3.046 -2.115
H -0.674 -0.686 0.694 -1.151 1.889 -3.227
H -0.430 7.184 3.073 -1.840 -0.280 0.904
H 3.305 2.365 1.154 -2.740 -1.700 0.252

COP(=O)(OC)O[C@H]1CCCO1

Energy above the relaxed shape: 5.520 eV

25
forces, positions
C 9.718 3.306 0.401 1.255 3.130 0.647
O -3.128 -7.269 -2.791 0.524 2.108 0.471
P -8.234 1.012 -5.836 1.243 0.790 -0.228
O 3.287 -1.319 1.841 2.386 0.213 0.333
O -0.256 -0.590 4.530 1.281 1.250 -1.896
C -0.985 -3.522 4.255 1.929 0.334 -2.788
O 4.053 3.375 0.440 -0.188 -0.344 -0.400
C -7.244 1.421 -2.154 -0.216 -1.309 0.631
C -1.688 0.927 -2.727 -1.221 -0.894 1.679
C -1.219 1.607 0.021 -2.543 -1.158 0.907
C -2.799 2.638 -6.271 -2.114 -2.419 0.191
O 3.501 -0.948 0.710 -0.781 -2.435 0.051
H -1.255 -1.101 1.235 1.652 3.754 -0.252
H -2.490 1.276 -1.530 2.383 2.718 1.192
H -1.447 2.032 1.750 0.956 3.695 1.437
H 0.514 0.591 -0.575 2.846 -0.038 -2.338
H -0.121 0.767 0.201 1.344 -0.601 -2.953
H 0.999 2.202 -4.392 1.910 0.878 -3.602
H 6.978 -1.630 2.513 0.608 -1.399 1.081
H 0.240 1.793 0.074 -1.116 0.085 2.028
H 0.272 -2.319 2.432 -1.162 -1.454 2.519
H 0.385 -2.210 1.935 -2.774 -0.245 0.156
H 1.355 0.857 -1.308 -3.430 -1.414 1.609
H 0.360 0.162 3.839 -2.502 -2.466 -1.116
H -0.795 -3.057 1.407 -2.546 -3.215 0.635

CC#C[C@H]1C=CCC[C@@H]1CO

Energy above the relaxed shape: 0.189 eV

25
forces, positions
C -1.347 0.736 0.260 3.168 2.204 -1.586
C -0.267 -0.163 0.107 2.101 1.549 -0.802
C 0.866 0.202 -0.616 1.212 1.035 -0.152
C -1.142 1.392 -0.212 0.155 0.364 0.600
C 1.485 -0.789 0.314 -0.978 1.400 0.865
C 0.121 -0.867 -0.321 -2.260 1.100 0.788
C -0.750 0.122 0.220 -2.761 -0.259 0.414
C -0.016 -0.721 -0.745 -1.689 -1.305 0.519
C 1.020 -0.675 0.248 -0.415 -0.839 -0.147
C -1.100 -0.554 0.865 0.654 -1.927 -0.235
O -0.333 0.477 -0.874 0.932 -2.367 1.122
H 0.484 0.167 0.310 3.955 2.525 -0.935
H 0.214 -0.426 0.273 2.761 3.097 -2.098
H 0.299 -0.602 -0.517 3.567 1.561 -2.333
H -0.046 -0.173 0.216 0.576 0.044 1.548
H 0.050 0.243 -0.054 -0.653 2.373 1.191
H -0.833 0.832 0.206 -2.971 1.849 0.989
H 0.130 0.084 -0.066 -3.605 -0.527 1.064
H 0.043 -0.029 -0.154 -3.186 -0.220 -0.591
H 0.041 0.328 -0.040 -2.018 -2.262 0.080
H 0.191 -0.047 0.931 -1.485 -1.534 1.539
H -0.175 0.464 -0.559 -0.627 -0.580 -1.168
H 0.232 0.074 -0.198 1.552 -1.540 -0.694
H 0.324 0.404 0.141 0.244 -2.783 -0.810
H 0.513 -0.479 0.266 1.651 -2.975 1.024

C#C/C=C/COC(C)=O

Energy above the relaxed shape: 0.290 eV

17
forces, positions
C -0.191 -2.062 -0.845 0.179 3.863 2.278
C 0.298 1.777 0.795 0.127 2.775 1.711
C 1.485 -1.044 -0.248 0.086 1.572 0.969
C -1.136 2.788 1.449 1.161 0.744 0.776
C 1.567 -2.135 -0.537 1.119 -0.480 0.025
O -0.100 2.229 0.871 -0.160 -0.786 -0.496
C 1.175 -1.490 -0.588 -0.282 -1.879 -1.193
C -1.681 -1.066 -1.091 -1.624 -2.050 -1.715
O 0.391 -0.126 0.019 0.621 -2.656 -1.380
H 0.042 0.446 0.170 0.169 4.719 2.887
H -0.615 -0.100 -0.242 -0.838 1.298 0.520
H -0.447 -0.368 -0.452 2.108 1.029 1.263
H -0.068 0.151 -0.145 1.423 -1.315 0.680
H -0.809 -0.008 0.192 1.915 -0.477 -0.759
H 0.184 0.899 0.634 -1.711 -3.003 -2.295
H -0.096 -0.004 0.032 -2.340 -2.057 -0.897
H 0.004 0.116 -0.013 -1.892 -1.225 -2.368

CN(C)[C@H]1O[C@H]1C1CC1

Energy above the relaxed shape: 2.356 eV

22
forces, positions
C -0.010 0.008 0.021 2.403 0.240 1.515
N 0.003 0.017 -0.014 1.354 0.311 0.510
C -0.002 0.016 0.026 1.882 0.719 -0.782
C 0.015 0.008 0.061 0.706 -0.950 0.387
O 0.234 -0.171 0.068 -0.220 -1.276 1.409
C 0.036 -0.139 1.057 -0.722 -1.013 0.086
C 2.380 -1.739 2.893 -1.548 0.202 -0.093
C -1.024 10.562 -5.398 -2.281 0.052 -1.258
C -2.172 -2.181 3.109 -3.042 0.049 -0.109
H 0.002 -0.002 -0.007 3.196 -0.471 1.242
H 0.003 0.001 -0.014 1.968 -0.067 2.464
H -0.005 -0.004 -0.003 2.851 1.225 1.638
H -0.008 -0.011 -0.010 2.350 1.697 -0.684
H 0.003 0.006 -0.002 1.067 0.791 -1.501
H 0.008 -0.008 -0.006 2.634 0.017 -1.172
H -0.009 0.017 -0.021 1.349 -1.789 0.101
H 0.002 0.025 0.015 -1.095 -1.903 -0.417
H 0.040 0.194 -0.569 -1.139 1.094 0.355
H 0.328 -3.499 1.127 -2.395 1.338 -1.806
H 0.351 -3.132 -2.768 -2.219 -0.448 -2.109
H -0.126 -0.118 1.029 -3.439 -0.947 0.016
H -0.047 0.146 -0.595 -3.632 0.835 0.335

C#C[C@H]1CCC=C[C@H]1N(C)C

Energy above the relaxed shape: 2.143 eV

26
forces, positions
C 1.166 4.612 5.332 -1.292 -1.000 -2.529
C 0.378 -1.606 -1.323 -1.125 -0.229 -1.589
C -1.107 0.260 -0.735 -0.765 0.612 -0.435
C -2.250 1.966 -4.511 -1.968 0.677 0.519
C -1.116 -4.392 4.432 -2.395 -0.609 0.966
C 1.879 7.102 -5.217 -1.200 -1.456 1.539
C -2.549 -0.572 1.364 0.066 -1.050 1.163
C -2.709 2.876 1.313 0.446 0.152 0.381
N 2.161 -0.525 -0.861 1.593 0.026 -0.376
C 1.087 -2.577 -2.545 2.752 -0.051 0.519
C 4.904 -0.728 1.001 1.782 1.098 -1.345
H -1.076 -3.279 -3.791 -1.503 -1.633 -3.227
H 0.117 -0.156 0.410 -0.605 1.613 -0.858
H 1.907 -0.759 1.004 -2.889 1.148 -0.078
H 0.641 1.199 1.845 -1.801 1.363 1.271
H 0.359 0.875 -0.078 -2.960 -1.291 0.295
H 0.773 0.055 -1.655 -3.081 -0.510 1.907
H -0.883 -4.790 2.796 -1.334 -2.312 1.968
H 1.556 -1.003 0.384 0.821 -1.593 1.624
H 0.321 -1.721 -0.583 0.502 1.130 1.084
H -1.064 0.414 0.669 3.673 -0.272 -0.115
H 0.160 1.420 1.256 2.920 0.853 1.016
H -0.068 0.702 0.180 2.668 -0.945 1.151
H -1.951 0.016 -1.781 1.070 1.118 -2.074
H -2.463 0.500 1.217 2.842 0.889 -1.890
H -0.172 0.111 -0.122 1.896 2.069 -0.839